Geometry and vibrations (calculated, gas phase, Å, at the energy minimum)

**CC(=O)[C@H]1S[C@@H]2CC[C@H]([C@H](O)S(N)(=O)=O)NC[C@H]21, C10H18N2O4S2**

Frequencies (harmonic, cm-1): 20, 36, 54, 66, 76, 114, 128, 150, 160, 183, 206, 209, 220, 245, 267, 298, 306, 344, 363, 377, 396, 442, 450, 476, 491, 534, 539, 553, 570, 642, 656, 694, 717, 741, 764, 798, 807, 820, 853, 874, 893, 932, 960, 980, 985, 1032, 1039, 1072, 1085, 1091, 1100, 1113, 1130, 1153, 1159, 1168, 1193, 1197, 1204, 1234, 1254, 1264, 1284, 1297, 1302, 1332, 1351, 1361, 1372, 1385, 1395, 1400, 1407, 1410, 1415, 1462, 1471, 1483, 1487, 1496, 1509, 1516, 1594, 1765, 3005, 3026, 3042, 3042, 3054, 3064, 3079, 3080, 3082, 3094, 3097, 3114, 3140, 3167, 3492, 3531, 3548, 3647
Zero-point energy: 775.6 kJ/mol
Entropy at 298.15 K (vibrations below 60 cm^-1 counted as 60): 580.2 J/(mol K)
Rotational constants (GHz): 0.683, 0.192, 0.173

36
CC(=O)[C@H]1S[C@@H]2CC[C@H]([C@H](O)S(N)(=O)=O)NC[C@H]21 C10H18N2O4S2
C -0.546 1.159 4.832
C -0.311 0.767 3.398
O 0.757 0.921 2.846
C -1.508 0.192 2.672
S -2.453 1.629 1.977
C -1.414 1.046 0.566
C -2.020 1.042 -0.819
C -1.009 0.607 -1.905
C 0.192 -0.200 -1.403
C 1.079 -0.631 -2.606
O 0.981 -1.992 -2.875
S 2.795 -0.217 -2.227
N 3.684 -0.826 -3.454
O 2.906 1.207 -2.294
O 3.155 -0.944 -1.054
N -0.124 -1.398 -0.624
C -0.096 -1.186 0.827
C -1.277 -0.326 1.244
H -0.651 0.255 5.434
H 0.292 1.742 5.197
H -1.471 1.726 4.926
H -2.107 -0.436 3.330
H -0.478 1.603 0.603
H -2.400 2.033 -1.067
H -2.883 0.374 -0.807
H -1.527 0.029 -2.675
H -0.604 1.491 -2.402
H 0.794 0.444 -0.761
H 0.833 -0.067 -3.506
H 0.812 -2.381 -1.995
H 3.569 -1.826 -3.546
H 3.543 -0.328 -4.321
H -1.033 -1.754 -0.899
H 0.853 -0.724 1.084
H -0.141 -2.158 1.320
H -2.191 -0.873 0.984

**CC(=O)[C@H]1S[C@@H]2CC[C@H]([C@@H](O)S(N)(=O)=O)NC[C@H]21, C10H18N2O4S2**

Frequencies (harmonic, cm-1): 28, 54, 58, 69, 94, 106, 121, 129, 154, 194, 199, 213, 225, 250, 272, 303, 311, 323, 360, 386, 437, 444, 452, 469, 484, 531, 537, 554, 563, 640, 689, 704, 716, 732, 750, 771, 800, 850, 871, 882, 890, 911, 960, 977, 1016, 1032, 1033, 1079, 1094, 1095, 1096, 1105, 1124, 1149, 1166, 1175, 1189, 1194, 1196, 1222, 1258, 1270, 1277, 1296, 1310, 1331, 1340, 1361, 1375, 1380, 1392, 1399, 1404, 1406, 1414, 1468, 1471, 1486, 1486, 1501, 1508, 1517, 1600, 1765, 3026, 3030, 3043, 3044, 3053, 3053, 3068, 3081, 3087, 3094, 3103, 3114, 3125, 3166, 3490, 3511, 3529, 3641
Zero-point energy: 775.8 kJ/mol
Entropy at 298.15 K (vibrations below 60 cm^-1 counted as 60): 579.3 J/(mol K)
Rotational constants (GHz): 0.910, 0.167, 0.153

36
CC(=O)[C@H]1S[C@@H]2CC[C@H]([C@@H](O)S(N)(=O)=O)NC[C@H]21 C10H18N2O4S2
C 3.803 3.684 -0.147
C 2.746 2.641 -0.396
O 2.474 2.246 -1.509
C 2.019 2.153 0.838
S 0.592 3.307 1.091
C -0.167 1.827 0.288
C -1.537 1.397 0.771
C -1.798 -0.116 0.624
C -1.036 -0.823 -0.507
C -1.762 -2.083 -1.021
O -0.925 -2.801 -1.870
S -2.278 -3.184 0.335
N -2.577 -4.620 -0.378
O -3.522 -2.721 0.863
O -1.136 -3.369 1.178
N 0.334 -1.238 -0.198
C 1.348 -0.191 -0.249
C 1.042 0.972 0.684
H 3.419 4.467 0.506
H 4.132 4.109 -1.090
H 4.650 3.219 0.360
H 2.689 2.113 1.695
H -0.157 1.997 -0.789
H -1.648 1.665 1.822
H -2.295 1.957 0.222
H -2.869 -0.270 0.488
H -1.546 -0.627 1.554
H -0.972 -0.171 -1.383
H -2.685 -1.818 -1.538
H -0.033 -2.566 -1.540
H -1.794 -4.938 -0.933
H -3.444 -4.612 -0.896
H 0.338 -1.718 0.696
H 2.306 -0.645 0.009
H 1.425 0.171 -1.271
H 0.864 0.584 1.692

**CCc1cc2cncnc2c(COC(F)(F)F)n1, C11H10F3N3O**

Frequencies (harmonic, cm-1): 18, 24, 48, 60, 86, 114, 158, 176, 191, 212, 264, 277, 306, 331, 431, 438, 452, 462, 482, 524, 546, 594, 610, 624, 660, 682, 706, 742, 773, 798, 838, 880, 888, 910, 943, 949, 983, 1006, 1034, 1078, 1079, 1097, 1113, 1124, 1190, 1193, 1206, 1264, 1270, 1285, 1297, 1315, 1340, 1367, 1392, 1399, 1411, 1444, 1454, 1467, 1489, 1495, 1505, 1505, 1518, 1606, 1628, 1662, 3044, 3051, 3086, 3096, 3123, 3135, 3154, 3156, 3183, 3200
Zero-point energy: 542.2 kJ/mol
Entropy at 298.15 K (vibrations below 60 cm^-1 counted as 60): 527.0 J/(mol K)
Rotational constants (GHz): 0.526, 0.292, 0.202

28
CCc1cc2cncnc2c(COC(F)(F)F)n1 C11H10F3N3O
C -0.659 -3.614 0.726
C 0.322 -2.794 1.561
C 0.239 -1.335 1.229
C -0.255 -0.401 2.105
C -0.312 0.950 1.704
C -0.784 2.019 2.505
N -0.807 3.258 2.081
C -0.341 3.473 0.819
N 0.120 2.582 -0.023
C 0.129 1.297 0.420
C 0.605 0.250 -0.421
C 1.044 0.555 -1.821
O -0.160 0.665 -2.605
C 0.031 1.076 -3.863
F 0.860 0.273 -4.544
F 0.553 2.305 -3.932
F -1.137 1.086 -4.479
N 0.661 -0.998 -0.027
H -0.468 -3.460 -0.334
H -1.686 -3.315 0.933
H -0.561 -4.675 0.946
H 0.127 -2.935 2.624
H 1.339 -3.132 1.362
H -0.591 -0.692 3.092
H -1.144 1.828 3.510
H -0.357 4.502 0.487
H 1.584 1.499 -1.863
H 1.648 -0.267 -2.195

**CS[C@]12CCNCC[C@H]1NCC2, C9H18N2S**

Frequencies (harmonic, cm-1): 48, 113, 152, 162, 189, 228, 244, 245, 284, 329, 341, 383, 394, 450, 460, 551, 556, 586, 652, 732, 750, 771, 840, 867, 881, 914, 915, 960, 972, 979, 981, 1029, 1042, 1049, 1066, 1092, 1111, 1126, 1150, 1188, 1194, 1200, 1243, 1244, 1269, 1303, 1314, 1332, 1343, 1352, 1362, 1378, 1387, 1398, 1405, 1412, 1449, 1470, 1476, 1480, 1483, 1490, 1493, 1498, 1517, 1522, 2928, 2985, 3016, 3021, 3030, 3036, 3040, 3048, 3057, 3071, 3081, 3084, 3098, 3112, 3124, 3140, 3512, 3536
Zero-point energy: 710.1 kJ/mol
Entropy at 298.15 K (vibrations below 60 cm^-1 counted as 60): 441.4 J/(mol K)
Rotational constants (GHz): 1.002, 0.844, 0.575

30
CS[C@]12CCNCC[C@H]1NCC2 C9H18N2S
C 2.901 -0.594 -0.993
S 1.995 0.430 0.176
C 0.366 -0.403 0.239
C -0.200 -0.669 -1.157
C -0.274 0.513 -2.127
N -1.371 1.449 -1.949
C -1.431 2.098 -0.648
C -1.715 1.186 0.550
C -0.494 0.519 1.163
N -0.899 -0.362 2.263
C 0.199 -1.301 2.465
C 0.478 -1.720 1.035
H 2.536 -0.464 -2.010
H 3.937 -0.266 -0.947
H 2.857 -1.646 -0.718
H 0.411 -1.454 -1.612
H -1.197 -1.104 -1.036
H 0.657 1.080 -2.076
H -0.354 0.119 -3.142
H -2.249 0.976 -2.121
H -0.488 2.630 -0.496
H -2.213 2.857 -0.705
H -2.180 1.779 1.343
H -2.446 0.423 0.273
H 0.166 1.323 1.526
H -1.111 0.171 3.096
H -0.112 -2.128 3.102
H 1.091 -0.834 2.899
H 1.444 -2.203 0.903
H -0.304 -2.406 0.703

**O=C(O)CC1=C[C@H](CCl)C1, C7H9ClO2**

Frequencies (harmonic, cm-1): 33, 34, 88, 93, 167, 204, 276, 360, 374, 419, 479, 522, 623, 658, 740, 757, 809, 837, 889, 903, 927, 976, 988, 1016, 1083, 1133, 1154, 1184, 1188, 1220, 1231, 1246, 1290, 1309, 1339, 1375, 1408, 1452, 1482, 1489, 1691, 1819, 3044, 3057, 3072, 3081, 3098, 3114, 3146, 3203, 3771
Zero-point energy: 393.9 kJ/mol
Entropy at 298.15 K (vibrations below 60 cm^-1 counted as 60): 424.6 J/(mol K)
Rotational constants (GHz): 3.007, 0.439, 0.431

19
O=C(O)CC1=C[C@H](CCl)C1 C7H9ClO2
O -2.387 0.789 -0.504
C -1.904 0.580 -1.584
O -2.607 0.687 -2.730
C -0.477 0.181 -1.860
C 0.316 -0.007 -0.619
C 0.975 -1.045 -0.086
C 1.426 -0.271 1.134
C 0.859 -0.726 2.454
Cl 1.553 -2.306 2.931
C 0.663 0.944 0.507
H -3.501 0.950 -2.477
H -0.490 -0.730 -2.460
H -0.044 0.961 -2.493
H 1.131 -2.070 -0.391
H 2.504 -0.127 1.214
H 1.089 -0.030 3.256
H -0.217 -0.864 2.385
H 1.299 1.788 0.237
H -0.189 1.299 1.086

**CSc1cc(NO)[nH]c1C(=O)N[C@H]1CCC[C@H]2CCC[C@@H]21, C15H23N3O2S**

Frequencies (harmonic, cm-1): 14, 22, 30, 40, 58, 64, 74, 92, 113, 148, 164, 171, 175, 202, 228, 241, 258, 278, 303, 323, 341, 401, 408, 427, 437, 452, 492, 500, 525, 568, 593, 602, 623, 632, 666, 683, 720, 749, 765, 786, 813, 821, 848, 866, 870, 882, 891, 918, 933, 962, 978, 992, 995, 1020, 1021, 1032, 1040, 1058, 1077, 1099, 1104, 1132, 1137, 1148, 1155, 1171, 1207, 1215, 1218, 1242, 1269, 1276, 1276, 1298, 1307, 1321, 1326, 1328, 1338, 1346, 1352, 1358, 1362, 1376, 1380, 1386, 1407, 1414, 1418, 1468, 1472, 1488, 1489, 1492, 1494, 1500, 1502, 1504, 1521, 1526, 1587, 1608, 1703, 2960, 2982, 3006, 3014, 3026, 3034, 3043, 3051, 3063, 3065, 3070, 3080, 3084, 3087, 3097, 3115, 3138, 3149, 3250, 3503, 3525, 3631, 3824
Zero-point energy: 986.3 kJ/mol
Entropy at 298.15 K (vibrations below 60 cm^-1 counted as 60): 635.7 J/(mol K)
Rotational constants (GHz): 0.507, 0.142, 0.134

44
CSc1cc(NO)[nH]c1C(=O)N[C@H]1CCC[C@H]2CCC[C@@H]21 C15H23N3O2S
C -0.874 1.662 2.886
S -1.159 -0.079 3.294
C 0.487 -0.680 3.245
C 1.358 -0.795 4.361
C 2.553 -1.294 3.889
N 3.735 -1.657 4.551
O 4.738 -0.639 4.310
N 2.434 -1.482 2.548
C 1.195 -1.108 2.128
C 0.933 -1.195 0.676
O 1.847 -1.504 -0.085
N -0.326 -0.921 0.282
C -0.717 -0.865 -1.115
C -2.111 -1.465 -1.291
C -2.590 -1.389 -2.741
C -2.538 0.035 -3.295
C -1.141 0.597 -3.113
C -0.888 2.054 -3.483
C 0.408 2.424 -2.721
C 0.617 1.310 -1.665
C -0.710 0.557 -1.650
H -1.849 2.147 2.876
H -0.244 2.126 3.640
H -0.412 1.750 1.905
H 1.130 -0.537 5.381
H 3.565 -1.606 5.548
H 5.486 -1.158 4.005
H 3.140 -1.806 1.907
H -1.000 -0.691 1.001
H 0.018 -1.455 -1.666
H -2.808 -0.912 -0.651
H -2.109 -2.499 -0.943
H -1.954 -2.031 -3.357
H -3.602 -1.790 -2.811
H -3.251 0.669 -2.757
H -2.831 0.042 -4.346
H -0.437 -0.033 -3.674
H -0.805 2.213 -4.558
H -1.724 2.661 -3.128
H 1.259 2.476 -3.398
H 0.318 3.403 -2.253
H 0.894 1.704 -0.687
H 1.411 0.627 -1.970
H -1.446 1.137 -1.073